Bonds broken and formed (calculated, gas phase, 298.15 K, bond dissociation enthalpies in kJ/mol, ±1.9 kJ/mol)

[N-]=[N+]=CCCF + CCl -> C + [N-]=[N+]=CCC(F)Cl: ΔH -31.2 kJ/mol
  broken: H-C in [N-]=[N+]=CCCF 417.7, C-Cl in CCl 349.7
  formed: H-C in C 438.0, C-Cl in [N-]=[N+]=CCC(F)Cl 360.6